Computed electron affinities of radicals (isolated molecules, 298.15 K, ±0.02 eV)

radical: anion; electron affinity (eV)
CC[C](N)C(=O)NCc1ccccc1: CC[C-](N)C(=O)NCc1ccccc1; 1.045
O=C(CF)[C](O)c1cccs1: O=C(CF)[C-](O)c1cccs1; 2.021
[CH2]C(=O)OCC(O)CN(C)C: [CH2-]C(=O)OCC(O)CN(C)C; 2.203
CC(=O)OCC([O])CN(C)C: CC(=O)OCC([O-])CN(C)C; 2.259
O=C([CH]F)C(O)c1cccs1: O=C([CH-]F)C(O)c1cccs1; 2.449
CCC(N)C(=O)[N]Cc1ccccc1: CCC(N)C(=O)[N-]Cc1ccccc1; 3.065
[O]C(C(=O)CF)c1cccs1: O=C(CF)C([O-])c1cccs1; 3.105
CC(C)c1ccc2nc(C([NH])=O)[nH]c2c1: CC(C)c1ccc2nc(C([NH-])=O)[nH]c2c1; 3.353
CC(C)c1ccc2c(c1)[N]C(C(N)=O)=N2: CC(C)c1ccc2nc(C(N)=O)[n-]c2c1; 3.488